## Isomers, computed (isolated molecules, 298.15 K, machine-learned potential, ±0.8 kJ/mol)

### C7H5NO2

| isomer | ΔH relative to the lowest isomer listed (kJ/mol) |
| --- | --- |
| C=C/C=C(\C=O)C(=O)C#N | 0 |
| C=C/C=C(/C=O)C(=O)C#N | 9 |

### C5H10N2O

| isomer | ΔH relative to the lowest isomer listed (kJ/mol) |
| --- | --- |
| C/N=C/CNC(C)=O | 0 |
| C/N=C\CNC(C)=O | 29 |